**Tautomers (calculated, gas phase, 298.15 K, machine-learned potential, ±1.9 kJ/mol)**

tautomer A	tautomer B	ΔH (A to B) (kJ/mol)	ΔG (A to B) (kJ/mol)	B at equilibrium (%)
N#CC1CC=C(O)O1	N#CC1CCC(=O)O1	-99	-97	>99
NC(=O)C1=C(O)OC(Br)C1	NC(=O)C1CC(Br)OC1=O	-52	-53	>99
N=C(O)C1=C(O)OC(Br)C1	NC(=O)C1CC(Br)OC1=O	-111	-113	>99
NC(O)=C1CC(Br)OC1=O	NC(=O)C1CC(Br)OC1=O	-39	-40	>99
N=C(O)C1CC(Br)OC1=O	NC(=O)C1CC(Br)OC1=O	-60	-60	>99